A relaxed molecule: calculated positions (Å); atoms in the order of the SMILES, hydrogens last

{"atoms": ["C", "P", "C", "C", "C", "C", "C", "C", "O", "N", "N", "H", "H", "H", "H", "H", "H", "H", "H", "H", "H", "H"],
 "positions": [[-0.325, -2.685, 1.169], [1.18, -2.181, 0.248], [0.646, -2.608, -1.456], [0.92, -0.386, 0.202], [-0.14, 0.434, -0.145], [0.341, 1.746, 0.027], [-0.371, 3.017, -0.189], [-1.753, 3.199, 0.26], [-1.457, 2.97, -1.119], [1.606, 1.755, 0.445], [1.926, 0.46, 0.546], [-0.394, -3.772, 1.159], [-1.23, -2.266, 0.731], [-0.244, -2.358, 2.204], [0.621, -3.693, -1.556], [1.369, -2.217, -2.169], [-0.339, -2.204, -1.688], [-1.113, 0.138, -0.495], [0.265, 3.889, -0.273], [-2.111, 4.193, 0.493], [-2.247, 2.378, 0.763], [2.849, 0.199, 0.843]]}

SMILES: CP(C)c1cc([C@@H]2CO2)n[nH]1